**Enthalpies of isomers of C5H9N3, computed (isolated molecules, 298.15 K, ±0.8 kJ/mol)**

{"isomer": "CN(C)[C@H]1N[C@@H]1C#N", "delta_h_relative_to_the_lowest_isomer_listed_kj_per_mol": 0}
{"isomer": "CN(C)[C@H]1N[C@H]1C#N", "delta_h_relative_to_the_lowest_isomer_listed_kj_per_mol": 0}